A distorted molecule, calculated positions (bohr), relaxed positions (bohr), forces (hartree/bohr, ±0.00018) and work on the way back, half of force times distance (hartree). Atoms in the order of the SMILES, hydrogens last

CC#C[C@](O)(CS)OC

atom,x (bohr),y (bohr),z (bohr),x0 (bohr),y0 (bohr),z0 (bohr),Fx (hartree/bohr),Fy (hartree/bohr),Fz (hartree/bohr),work (hartree)
C1,-5.156,-2.000,3.785,-5.147,-1.884,3.478,0.0582,0.1469,-0.0844,0.0217
C2,-2.476,-1.230,2.223,-2.813,-1.182,2.189,-0.1533,-0.0524,0.1048,0.0228
C3,-0.790,-0.422,1.089,-0.878,-0.634,1.120,-0.0257,-0.0136,-0.0095,0.0024
C4,1.239,0.248,-0.182,1.457,0.189,-0.154,0.1769,0.0284,-0.0384,0.0179
O5,3.111,-1.891,-0.206,3.099,-1.880,-0.228,-0.0529,-0.0121,0.0248,0.0000
C6,2.437,2.439,1.348,2.607,2.410,1.296,0.0229,0.0344,-0.0570,0.0029
S7,5.748,3.357,-0.022,5.688,3.291,0.110,-0.0116,-0.0185,0.0649,0.0052
O8,1.259,1.127,-2.569,0.951,1.135,-2.588,-0.0624,-0.0234,-0.0746,0.0102
C9,-0.208,-0.792,-4.488,-0.166,-0.651,-4.253,0.0073,0.0590,0.0750,0.0131
H10,-5.613,-3.647,3.166,-5.566,-3.876,3.181,-0.0238,-0.1132,-0.0205,0.0122
H11,-5.113,-1.511,5.680,-4.985,-1.554,5.501,0.0045,0.0005,0.0327,-0.0026
H12,-6.571,-0.713,2.676,-6.727,-0.779,2.767,0.0235,-0.0170,0.0275,0.0000
H13,4.711,-1.305,-0.701,4.744,-1.192,-0.635,0.0178,0.0206,-0.0072,0.0012
H14,2.848,1.804,3.130,2.891,1.848,3.253,0.0081,-0.0112,0.0466,0.0028
H15,1.281,4.196,1.304,1.322,4.009,1.232,0.0067,-0.0174,0.0018,0.0017
H16,4.934,3.794,-2.198,4.892,3.984,-2.187,-0.0194,0.0109,-0.0510,0.0012
H17,-0.409,0.259,-6.104,-0.492,0.342,-6.017,-0.0017,0.0260,-0.0370,-0.0005
H18,-2.026,-1.168,-3.658,-1.961,-1.326,-3.497,-0.0025,-0.0055,0.0045,0.0007
H19,0.976,-2.297,-4.689,1.088,-2.251,-4.569,0.0274,-0.0426,-0.0030,0.0004

Sum of the work: 0.1134 hartree. Energy above the relaxed shape: 0.1200 hartree